Reaction enthalpies from bond strengths (calculated, gas phase, 298.15 K, bond dissociation enthalpies in kJ/mol, from a machine-learned potential, ±2 kJ/mol)

NC(=O)CC=CS + OO -> NO + O=C(O)CC=CS; broken N-C in NC(=O)CC=CS 416.2, O-O in OO 209.5; formed N-O in NO 265.9, C-O in O=C(O)CC=CS 457.8; ΔH 625.7 - 723.7 = -98.0 kJ/mol

CC(=O)NC1CCCC(C(C)C)O1 + BrBr -> CC(C)Br + CC(=O)NC1CCCC(Br)O1; broken C-C in CC(=O)NC1CCCC(C(C)C)O1 365.2, Br-Br in BrBr 192.5; formed C-Br in CC(C)Br 297.8, C-Br in CC(=O)NC1CCCC(Br)O1 294.7; ΔH 557.7 - 592.5 = -34.8 kJ/mol